Vibrations (computed, isolated molecules, harmonic)

CC(=O)[C@@H](O)[C@H](O)CC=O, C6H10O4

Vibrational wavenumbers, cm⁻¹: 45, 81, 101, 139, 158, 163, 198, 257, 292, 350, 404, 421, 460, 519, 576, 609, 661, 723, 779, 827, 906, 946, 989, 1021, 1032, 1090, 1122, 1155, 1218, 1227, 1255, 1291, 1345, 1356, 1398, 1402, 1419, 1428, 1452, 1456, 1480, 1487, 1768, 1771, 2943, 3028, 3039, 3048, 3079, 3103, 3123, 3166, 3671, 3783
Zero-point energy: 4.386 eV
Entropy at 298.15 K (vibrations below 60 cm^-1 counted as 60): 430.9 J/(mol K)
Rotational constants (GHz): 1.989, 0.896, 0.811

NN[C@@]1(/C=N/O)CN[C@@H]2CNCC[C@@H]21, C8H17N5O

Vibrational wavenumbers, cm⁻¹: 42, 83, 100, 117, 149, 165, 186, 230, 260, 304, 318, 336, 378, 382, 400, 407, 440, 498, 525, 584, 614, 669, 739, 766, 796, 816, 826, 859, 893, 915, 937, 939, 958, 964, 978, 1000, 1038, 1044, 1085, 1115, 1124, 1132, 1148, 1169, 1189, 1225, 1238, 1253, 1273, 1282, 1302, 1316, 1329, 1341, 1353, 1355, 1375, 1396, 1403, 1405, 1440, 1448, 1481, 1484, 1498, 1502, 1506, 1527, 1681, 1691, 3000, 3021, 3025, 3028, 3049, 3053, 3076, 3080, 3089, 3093, 3098, 3462, 3501, 3522, 3567, 3582, 3840
Zero-point energy: 7.427 eV
Entropy at 298.15 K (vibrations below 60 cm^-1 counted as 60): 476.1 J/(mol K)
Rotational constants (GHz): 1.048, 0.499, 0.427

NN[C@@]1(/C=N/O)CN[C@H]2CNCC[C@@H]21, C8H17N5O

Vibrational wavenumbers, cm⁻¹: 44, 60, 102, 130, 152, 174, 207, 222, 274, 287, 330, 353, 375, 403, 404, 413, 433, 475, 499, 554, 575, 616, 680, 771, 809, 834, 840, 884, 900, 944, 949, 964, 974, 985, 994, 1011, 1040, 1104, 1114, 1134, 1142, 1148, 1159, 1178, 1187, 1206, 1226, 1252, 1265, 1276, 1294, 1301, 1322, 1327, 1350, 1359, 1383, 1397, 1410, 1428, 1440, 1454, 1484, 1493, 1507, 1511, 1514, 1520, 1682, 1699, 2936, 2958, 2975, 2998, 3013, 3044, 3082, 3088, 3095, 3099, 3121, 3446, 3521, 3551, 3560, 3568, 3842
Zero-point energy: 7.428 eV
Entropy at 298.15 K (vibrations below 60 cm^-1 counted as 60): 476.8 J/(mol K)
Rotational constants (GHz): 0.955, 0.503, 0.463

NN[C@@]1(/C=N\O)CN[C@@H]2CNCC[C@@H]21, C8H17N5O

Vibrational wavenumbers, cm⁻¹: 59, 93, 114, 121, 153, 172, 207, 232, 296, 308, 321, 344, 353, 390, 417, 434, 496, 515, 543, 604, 649, 682, 782, 799, 815, 827, 844, 871, 889, 895, 903, 918, 946, 959, 998, 1006, 1039, 1056, 1080, 1096, 1127, 1133, 1155, 1168, 1191, 1223, 1238, 1254, 1268, 1303, 1317, 1332, 1337, 1341, 1352, 1358, 1372, 1376, 1396, 1404, 1406, 1447, 1481, 1484, 1498, 1504, 1517, 1523, 1672, 1699, 3005, 3019, 3022, 3026, 3027, 3066, 3078, 3081, 3088, 3100, 3170, 3451, 3496, 3497, 3568, 3582, 3842
Zero-point energy: 7.453 eV
Entropy at 298.15 K (vibrations below 60 cm^-1 counted as 60): 467.9 J/(mol K)
Rotational constants (GHz): 1.178, 0.551, 0.448

C=CC/C(=N\CC(N)=O)OC, C7H12N2O2

Vibrational wavenumbers, cm⁻¹: 34, 41, 49, 81, 123, 140, 199, 237, 265, 274, 289, 305, 387, 459, 490, 547, 552, 595, 636, 700, 754, 862, 897, 944, 948, 953, 993, 1020, 1051, 1103, 1113, 1141, 1186, 1227, 1233, 1260, 1296, 1324, 1338, 1368, 1399, 1459, 1462, 1477, 1488, 1493, 1512, 1593, 1692, 1733, 1769, 3031, 3054, 3066, 3080, 3121, 3131, 3145, 3165, 3170, 3241, 3594, 3744
Zero-point energy: 5.209 eV
Entropy at 298.15 K (vibrations below 60 cm^-1 counted as 60): 466.5 J/(mol K)
Rotational constants (GHz): 1.273, 0.739, 0.498